Enthalpies of homolysis (calculated, isolated molecules, 298.15 K, from a machine-learned potential, ±2 kJ/mol)

C#CCNC(=O)CBr

bond	radicals formed	enthalpy of homolysis (kJ/mol)
C-H	[C]#CCNC(=O)CBr + hydrogen atom, [H]	560.4
C-C	[C]#C + [CH2]NC(=O)CBr	485.6
N-H	C#CC[N]C(=O)CBr + hydrogen atom, [H]	461.1
C-N	C#CC[NH] + O=[C]CBr	407.6
C-H	C#CCNC(=O)[CH]Br + hydrogen atom, [H]	394.7
C-C	C#CCN[C]=O + [CH2]Br	363.3
C-N	C#C[CH2] + [NH]C(=O)CBr	354.5
C-H	C#C[CH]NC(=O)CBr + hydrogen atom, [H]	345.4
C-Br	C#CCNC([CH2])=O + bromine atom, [Br]	276.9

C#CCNC(=O)CC#N

bond	radicals formed	enthalpy of homolysis (kJ/mol)
C-H	[C]#CCNC(=O)CC#N + hydrogen atom, [H]	559.7
C-C	C#CCNC([CH2])=O + [C]#N	485.0
C-C	[C]#C + [CH2]NC(=O)CC#N	484.9
N-H	C#CC[N]C(=O)CC#N + hydrogen atom, [H]	464.7
C-N	C#CC[NH] + N#CC[C]=O	419.4
C-H	C#CCNC(=O)[CH]C#N + hydrogen atom, [H]	382.6
C-N	C#C[CH2] + N#CCC([NH])=O	357.6
C-H	C#C[CH]NC(=O)CC#N + hydrogen atom, [H]	345.9
C-C	C#CCN[C]=O + [CH2]C#N	335.4

C#CCNC(=O)CC=O

bond	radicals formed	enthalpy of homolysis (kJ/mol)
C-H	[C]#CCNC(=O)CC=O + hydrogen atom, [H]	559.2
C-C	[C]#C + [CH2]NC(=O)CC=O	483.6
N-H	C#CC[N]C(=O)CC=O + hydrogen atom, [H]	464.1
C-N	C#CC[NH] + O=[C]CC=O	414.2
C-H	C#CCNC(=O)C[C]=O + hydrogen atom, [H]	377.4
C-H	C#CCNC(=O)[CH]C=O + hydrogen atom, [H]	377.3
C-N	C#C[CH2] + [NH]C(=O)CC=O	353.8
C-H	C#C[CH]NC(=O)CC=O + hydrogen atom, [H]	343.6
C-C	C#CCN[C]=O + [CH2]C=O	339.8
C-C	C#CCNC([CH2])=O + formyl radical, [CH]=O	335.2

C#CCNC(=O)CCC

bond	radicals formed	enthalpy of homolysis (kJ/mol)
C-H	[C]#CCNC(=O)CCC + hydrogen atom, [H]	559.5
C-C	[C]#C + [CH2]NC(=O)CCC	486.6
N-H	C#CC[N]C(=O)CCC + hydrogen atom, [H]	454.0
C-H	C#CCNC(=O)CC[CH2] + hydrogen atom, [H]	425.5
C-H	C#CCNC(=O)C[CH]C + hydrogen atom, [H]	415.7
C-N	C#CC[NH] + CCC[C]=O	404.1
C-H	C#CCNC(=O)[CH]CC + hydrogen atom, [H]	395.3
C-C	C#CCNC(=O)C[CH2] + methyl radical, [CH3]	375.9
C-C	C#CCN[C]=O + [CH2]CC	369.9
C-C	C#CCNC([CH2])=O + ethyl radical, [CH2]C	359.2
C-N	C#C[CH2] + CCCC([NH])=O	345.5
C-H	C#C[CH]NC(=O)CCC + hydrogen atom, [H]	343.9